**Effects of one substituent (calculated, gas phase, 298.15 K, machine-learned potential, ±2 kJ/mol)**

Bond dissociation enthalpy:

substituent	molecule	product	bond dissociation enthalpy (kJ/mol)
isopropenyl	C=C(C)CC(=O)CCO	[CH2]C(=C)C + O=[C]CCO	300.3
4-pyridyl	O=C(CCO)Cc1ccncc1	O=[C]CCO + [CH2]c1ccncc1	305.6
methylthio	CSCC(=O)CCO	[CH2]SC + O=[C]CCO	325.4
dimethylphosphino	CP(C)CC(=O)CCO	[CH2]P(C)C + O=[C]CCO	340.4
fluoro	O=C(CF)CCO	O=[C]CCO + [CH2]F	352.0
tert-butyl	CC(C)(C)CC(=O)CCO	[CH2]C(C)(C)C + O=[C]CCO	354.2
hydroxymethyl	O=C(CCO)CCO	O=[C]CCO + [CH2]CO	356.1
ethyl	CCCC(=O)CCO	[CH2]CC + O=[C]CCO	356.2
methylsulfinyl	CS(=O)CC(=O)CCO	[CH2]S(C)=O + O=[C]CCO	358.7
2-hydroxyethyl	O=C(CCO)CCCO	O=[C]CCO + [CH2]CCO	360.6
trimethylsilyl	C[Si](C)(C)CC(=O)CCO	[CH2][Si](C)(C)C + O=[C]CCO	361.3
methylsulfonyl	CS(=O)(=O)CC(=O)CCO	[CH2]S(C)(=O)=O + O=[C]CCO	362.6

Proton affinity:

substituent	molecule	product	proton affinity (kJ/mol)
fluoro	NCOC(=O)C(N)F	NCOC(=O)C([NH3+])F	860.3
bromo	NCOC(=O)C(N)Br	NCOC(=O)C([NH3+])Br	867.3
trifluoromethyl	NCOC(=O)C(N)C(F)(F)F	NCOC(=O)C([NH3+])C(F)(F)F	876.8
methylsulfonyl	CS(=O)(=O)C(N)C(=O)OCN	CS(=O)(=O)C([NH3+])C(=O)OCN	881.9
mercapto	NCOC(=O)C(N)S	NCOC(=O)C([NH3+])S	899.9
ethynyl	C#CC(N)C(=O)OCN	C#CC([NH3+])C(=O)OCN	913.4
vinyl	C=CC(N)C(=O)OCN	C=CC([NH3+])C(=O)OCN	926.1
methyl	CC(N)C(=O)OCN	CC([NH3+])C(=O)OCN	927.1
acetamido	CC(=O)NC(N)C(=O)OCN	CC(=O)NC([NH3+])C(=O)OCN	933.3
phenyl	NCOC(=O)C(N)c1ccccc1	NCOC(=O)C([NH3+])c1ccccc1	934.4
isopropyl	CC(C)C(N)C(=O)OCN	CC(C)C([NH3+])C(=O)OCN	934.6
cyclopropyl	NCOC(=O)C(N)C1CC1	NCOC(=O)C([NH3+])C1CC1	940.1

substituent	molecule	product	proton affinity (kJ/mol)
fluoro	Nc1nccc(F)n1	Nc1nccc(F)[nH+]1	870.0
bromo	Nc1nccc(Br)n1	Nc1nccc(Br)[nH+]1	893.4
mercapto	Nc1nccc(S)n1	Nc1nccc(S)[nH+]1	906.3
ethynyl	C#Cc1ccnc(N)n1	C#Cc1ccnc(N)[nH+]1	919.8
acetyl	CC(=O)c1ccnc(N)n1	CC(=O)c1ccnc(N)[nH+]1	923.6
methylthio	CSc1ccnc(N)n1	CSc1ccnc(N)[nH+]1	924.5
acetoxy	CC(=O)Oc1ccnc(N)n1	CC(=O)Oc1ccnc(N)[nH+]1	928.7
cyclopropyl	Nc1nccc(C2CC2)n1	Nc1nccc(C2CC2)[nH+]1	935.6
isopropyl	CC(C)c1ccnc(N)n1	CC(C)c1ccnc(N)[nH+]1	938.7
tert-butyl	CC(C)(C)c1ccnc(N)n1	CC(C)(C)c1ccnc(N)[nH+]1	942.7
dimethylamino	CN(C)c1ccnc(N)n1	CN(C)c1ccnc(N)[nH+]1	953.7
aminomethyl	NCc1ccnc(N)n1	NCc1ccnc(N)[nH+]1	964.2